Isomers (calculated, isolated molecules, 298.15 K, machine-learned potential, ±0.5 kcal/mol):

**C9H11NS**

| isomer | enthalpy above the lowest of these (kcal/mol) |
| --- | --- |
| CC/C=C/C=N/c1cccs1 | 19.1 |
| CSC/C=C/c1ccncc1 | 8.2 |
| Nc1ccc(/C=C/CS)cc1 | 0.0 |
| CS/C=C\Cc1ccncc1 | 10.4 |

**C8H16N2O3**

| isomer | enthalpy above the lowest of these (kcal/mol) |
| --- | --- |
| CO[C@@H]1CC[C@H]([N+](=O)[O-])CC[C@H]1N | 80.1 |
| CN(CC(N)=O)[C@@H]1CCCOCO1 | 20.3 |
| C[C@@]1(N)CCC[C@@H](NO)[C@@H]1C(=O)O | 22.6 |
| C[C@@]12NCN[C@@](O)(CCO)[C@@H]1[C@@H]2O | 38.8 |
| C[C@@](O)(CC(=O)O)[C@@H]1CNC[C@@H]1N | 0.0 |

**C5H6S2**

| isomer | enthalpy above the lowest of these (kcal/mol) |
| --- | --- |
| Cc1ccc(S)s1 | 0.6 |
| C#CC(=S)CSC | 52.7 |
| CC#CCC(=S)S | 42.8 |
| CSc1ccsc1 | 4.4 |
| C#CCC(=S)CS | 51.1 |
| Cc1cscc1S | 0.0 |
| SCc1cccs1 | 2.8 |
| C#C[C@@H]1CSCS1 | 41.4 |